## Conformers of C=C[C@@H](Cc1ccccc1)OC/C=C\CN, calculated (gas phase, atoms numbered as in the SMILES, hydrogens last, machine-learned potential, ±0.1 kcal/mol)

| conformer | shape | ΔE (kcal/mol) |
| --- | --- | --- |
| 1 | C1-C2-C3-C4 113°; C2-C3-C4-C5 -68°; C3-C4-C5-C6 -75°; C2-C3-O11-C12 75°; C3-O11-C12-C13 77° | 0.00 |
| 2 | C1-C2-C3-C4 113°; C2-C3-C4-C5 -69°; C3-C4-C5-C6 102°; C2-C3-O11-C12 79°; C3-O11-C12-C13 77° | 0.13 |
| 3 | C1-C2-C3-C4 120°; C2-C3-C4-C5 -173°; C3-C4-C5-C6 95°; C2-C3-O11-C12 74°; C3-O11-C12-C13 177° | 1.11 |
| 4 | C1-C2-C3-C4 116°; C2-C3-C4-C5 55°; C3-C4-C5-C6 76°; C2-C3-O11-C12 67°; C3-O11-C12-C13 174° | 1.40 |
| 5 | C1-C2-C3-C4 116°; C2-C3-C4-C5 -65°; C3-C4-C5-C6 -76°; C2-C3-O11-C12 70°; C3-O11-C12-C13 175° | 1.77 |